Bond lengths and angles (computed, isolated molecules, atoms numbered as in the SMILES, hydrogens last)

CC(C)(C)c1cccc(NCc2ccccc2)c1

{"bond": "C1-C2", "length_angstrom": 1.526}
{"bond": "C2-C3", "length_angstrom": 1.534}
{"bond": "C2-C4", "length_angstrom": 1.533}
{"bond": "C2-C5", "length_angstrom": 1.526}
{"bond": "C5:C6", "length_angstrom": 1.391}
{"bond": "C6:C7", "length_angstrom": 1.396}
{"bond": "C7:C8", "length_angstrom": 1.382}
{"bond": "C8:C9", "length_angstrom": 1.401}
{"bond": "C9-N10", "length_angstrom": 1.396}
{"bond": "N10-C11", "length_angstrom": 1.447}
{"bond": "C11-C12", "length_angstrom": 1.514}
{"bond": "C12:C13", "length_angstrom": 1.392}
{"bond": "C13:C14", "length_angstrom": 1.391}
{"bond": "C14:C15", "length_angstrom": 1.391}
{"bond": "C15:C16", "length_angstrom": 1.391}
{"bond": "C16:C17", "length_angstrom": 1.391}
{"bond": "C9:C18", "length_angstrom": 1.393}
{"bond": "C18:C5", "length_angstrom": 1.400}
{"bond": "C17:C12", "length_angstrom": 1.393}

{"angle": "C1-C2-C3", "value_degrees": 108.4}
{"angle": "C1-C2-C4", "value_degrees": 108.3}
{"angle": "C1-C2-C5", "value_degrees": 112.1}
{"angle": "C3-C2-C4", "value_degrees": 109.2}
{"angle": "C3-C2-C5", "value_degrees": 109.1}
{"angle": "C4-C2-C5", "value_degrees": 109.8}
{"angle": "C2-C5-C6", "value_degrees": 123.0}
{"angle": "C2-C5-C18", "value_degrees": 118.4}
{"angle": "C6-C5-C18", "value_degrees": 118.6}
{"angle": "C5-C6-C7", "value_degrees": 120.0}
{"angle": "C6-C7-C8", "value_degrees": 121.0}
{"angle": "C7-C8-C9", "value_degrees": 119.8}
{"angle": "C8-C9-N10", "value_degrees": 119.3}
{"angle": "C8-C9-C18", "value_degrees": 118.9}

CC(C)CNc1cccc(C(=O)O)c1

{"bond": "C1-C2", "length_angstrom": 1.522}
{"bond": "C2-C3", "length_angstrom": 1.522}
{"bond": "C2-C4", "length_angstrom": 1.530}
{"bond": "C4-N5", "length_angstrom": 1.449}
{"bond": "N5-C6", "length_angstrom": 1.386}
{"bond": "C6:C7", "length_angstrom": 1.401}
{"bond": "C7:C8", "length_angstrom": 1.390}
{"bond": "C8:C9", "length_angstrom": 1.388}
{"bond": "C9:C10", "length_angstrom": 1.395}
{"bond": "C10-C11", "length_angstrom": 1.483}
{"bond": "C11=O12", "length_angstrom": 1.206}
{"bond": "C11-O13", "length_angstrom": 1.350}
{"bond": "C10:C14", "length_angstrom": 1.389}
{"bond": "C14:C6", "length_angstrom": 1.398}

{"angle": "C1-C2-C3", "value_degrees": 111.1}
{"angle": "C1-C2-C4", "value_degrees": 111.1}
{"angle": "C3-C2-C4", "value_degrees": 109.5}
{"angle": "C2-C4-N5", "value_degrees": 115.6}
{"angle": "C4-N5-C6", "value_degrees": 121.5}
{"angle": "N5-C6-C7", "value_degrees": 122.3}
{"angle": "N5-C6-C14", "value_degrees": 119.5}
{"angle": "C7-C6-C14", "value_degrees": 118.2}
{"angle": "C6-C7-C8", "value_degrees": 120.5}
{"angle": "C7-C8-C9", "value_degrees": 121.2}
{"angle": "C8-C9-C10", "value_degrees": 118.4}
{"angle": "C9-C10-C11", "value_degrees": 121.8}
{"angle": "C9-C10-C14", "value_degrees": 120.9}
{"angle": "C11-C10-C14", "value_degrees": 117.3}